**Reaction thermochemistry (computed, gas phase, 298.15 K, from a machine-learned potential, ±3 kJ/mol)**

| reaction | type | reaction enthalpy (kJ/mol) |
| --- | --- | --- |
| C=CCC1CCOC1=O + O ⇌ CC(O)CC1CCOC1=O | addition of water to the C=C bond | -56 |
| C=CCC1CCOC1=O + C ⇌ C=C + CCC1CCOC1=O | exchange of groups with methane | 22 |
| C=CCC1CCOC1=O + O ⇌ O=C1OCCC1CCCO | addition of water to the C=C bond | -41 |
| C=CCC1CCOC1=O + ClCl ⇌ C=CCC1(Cl)CCOC1=O + Cl | chlorination of a saturated carbon | -122 |
| C=CCC1CCOC1=O + Cl ⇌ CC(Cl)CC1CCOC1=O | addition of hydrogen chloride to the C=C bond | -76 |
| C=CCC1CCOC1=O + ClCl ⇌ C=CCC1C(=O)OCC1Cl + Cl | chlorination of a saturated carbon | -122 |
| C=CCC1CCOC1=O + Cl ⇌ O=C1OCCC1CCCCl | addition of hydrogen chloride to the C=C bond | -62 |
| C=CCC1CCOC1=O + BrBr ⇌ O=C1OCCC1CC(Br)CBr | addition of bromine to the C=C bond | -125 |